## Calculated bond strengths (gas phase, 298.15 K, machine-learned potential, ±0.5 kcal/mol)

### COC(=O)C1CCN1

bond: radicals formed; bond dissociation enthalpy (kcal/mol)
C-O: methyl radical ([CH3]) + [O]C(=O)C1CCN1; 87.8
C-O: methoxy radical (C[O]) + O=[C]C1CCN1; 99.9
C-C: CO[C]=O + [CH]1CCN1; 90.5
C-H: [CH2]OC(=O)C1CCN1 + hydrogen atom ([H]); 99.5
C-H: COC(=O)[C]1CCN1 + hydrogen atom ([H]); 84.2
C-H: COC(=O)C1[CH]CN1 + hydrogen atom ([H]); 101.5
C-H: COC(=O)C1C[CH]N1 + hydrogen atom ([H]); 94.9
N-H: COC(=O)C1CC[N]1 + hydrogen atom ([H]); 97.0

### COc1ccc(C2CCN2)cc1

C-O: methyl radical ([CH3]) + [O]c1ccc(C2CCN2)cc1; 61.6
C-O: methoxy radical (C[O]) + [c]1ccc(C2CCN2)cc1; 99.8
C-C: COc1cc[c]cc1 + [CH]1CCN1; 99.8
C-H: [CH2]Oc1ccc(C2CCN2)cc1 + hydrogen atom ([H]); 95.5
C-H: COc1[c]cc(C2CCN2)cc1 + hydrogen atom ([H]); 110.2
C-H: COc1c[c]c(C2CCN2)cc1 + hydrogen atom ([H]); 110.4
C-H: COc1ccc([C]2CCN2)cc1 + hydrogen atom ([H]); 80.7
C-H: COc1ccc(C2[CH]CN2)cc1 + hydrogen atom ([H]); 100.4
C-H: COc1ccc(C2C[CH]N2)cc1 + hydrogen atom ([H]); 92.7
N-H: COc1ccc(C2CC[N]2)cc1 + hydrogen atom ([H]); 93.3

### CS(=O)(=O)C1CCN1

C-S: methyl radical ([CH3]) + O=[S](=O)C1CCN1; 68.4
C-S: C[S](=O)=O + [CH]1CCN1; 69.4
C-H: [CH2]S(=O)(=O)C1CCN1 + hydrogen atom ([H]); 104.1
C-H: CS(=O)(=O)[C]1CCN1 + hydrogen atom ([H]); 91.7
C-H: CS(=O)(=O)C1[CH]CN1 + hydrogen atom ([H]); 100.9
C-H: CS(=O)(=O)C1C[CH]N1 + hydrogen atom ([H]); 95.2
N-H: CS(=O)(=O)C1CC[N]1 + hydrogen atom ([H]); 94.8

### CSC1CCN1

C-S: methyl radical ([CH3]) + [S]C1CCN1; 74.3
C-S: C[S] + [CH]1CCN1; 72.1
C-H: [CH2]SC1CCN1 + hydrogen atom ([H]); 94.0
C-H: CS[C]1CCN1 + hydrogen atom ([H]); 90.8
C-H: CSC1[CH]CN1 + hydrogen atom ([H]); 101.2
C-H: CSC1C[CH]N1 + hydrogen atom ([H]); 94.7
N-H: CSC1CC[N]1 + hydrogen atom ([H]); 95.5

### C[Si](C)(C)C1CCN1

C-Si: methyl radical ([CH3]) + C[Si](C)C1CCN1; 92.3
C-Si: C[Si](C)C + [CH]1CCN1; 83.2
C-H: [CH2][Si](C)(C)C1CCN1 + hydrogen atom ([H]); 100.9
C-H: C[Si](C)(C)[C]1CCN1 + hydrogen atom ([H]); 86.8
C-H: C[Si](C)(C)C1[CH]CN1 + hydrogen atom ([H]); 99.1
C-H: C[Si](C)(C)C1C[CH]N1 + hydrogen atom ([H]); 93.5
N-H: C[Si](C)(C)C1CC[N]1 + hydrogen atom ([H]); 89.7

### ClC1CCN1

C-Cl: chlorine atom ([Cl]) + [CH]1CCN1; 85.3
C-H: Cl[C]1CCN1 + hydrogen atom ([H]); 94.4
C-H: ClC1[CH]CN1 + hydrogen atom ([H]); 101.9
C-H: ClC1C[CH]N1 + hydrogen atom ([H]); 96.2
N-H: ClC1CC[N]1 + hydrogen atom ([H]); 98.2

### Clc1ccc(C2CCN2)cc1

C-Cl: chlorine atom ([Cl]) + [c]1ccc(C2CCN2)cc1; 97.3
C-C: Clc1cc[c]cc1 + [CH]1CCN1; 101.8
C-H: Clc1[c]cc(C2CCN2)cc1 + hydrogen atom ([H]); 114.0
C-H: Clc1c[c]c(C2CCN2)cc1 + hydrogen atom ([H]); 112.7
C-H: Clc1ccc([C]2CCN2)cc1 + hydrogen atom ([H]); 81.5
C-H: Clc1ccc(C2[CH]CN2)cc1 + hydrogen atom ([H]); 102.2
C-H: Clc1ccc(C2C[CH]N2)cc1 + hydrogen atom ([H]); 94.6
N-H: Clc1ccc(C2CC[N]2)cc1 + hydrogen atom ([H]); 95.5

### FC(F)(F)C1CCN1

C-F: fluorine atom ([F]) + F[C](F)C1CCN1; 127.3
C-C: F[C](F)F + [CH]1CCN1; 97.2
C-H: FC(F)(F)[C]1CCN1 + hydrogen atom ([H]); 94.1
C-H: FC(F)(F)C1[CH]CN1 + hydrogen atom ([H]); 102.4
C-H: FC(F)(F)C1C[CH]N1 + hydrogen atom ([H]); 94.8
N-H: FC(F)(F)C1CC[N]1 + hydrogen atom ([H]); 96.5